Computed molecules in contact (isolated molecules, best geometry found, against the relaxed molecules far apart, ±0.4 kJ/mol)

pair                                              interaction energy (kJ/mol)  closest contact
C/N=C/CS with chloromethane (CCl)                 -16                          N···H 2.45 Å
C[C@@H](Br)C(F)F with OC=O                        -27                          Br···H 2.47 Å
bromide ([Br-]) with methylphosphine (CP)         -28                          Br···H 2.74 Å
hydronium ([OH3+]) with carbon disulfide (S=C=S)  -72                          H···S 1.90 Å